## Computed conformers (gas phase, atoms numbered as in the SMILES, hydrogens last, ±0.1 kcal/mol)

### Cn1cc(O[C@@H]2N[C@@](N)(NCC(F)(F)F)CO2)nn1

| conformer | shape | energy above the lowest (kcal/mol) |
| --- | --- | --- |
| 1 | C3-C4-O5-C6 110°; C4-O5-C6-N7 73°; N7-C8-N9-H26 177°; N7-C8-N10-C11 50°; C8-N10-C11-C12 173°; hydrogen bond N9-H···N18 2.23 Å | 0.00 |
| 2 | C3-C4-O5-C6 -153°; C4-O5-C6-N7 38°; N7-C8-N9-H26 62°; N7-C8-N10-C11 178°; C8-N10-C11-C12 162° | 1.62 |
| 3 | C3-C4-O5-C6 -164°; C4-O5-C6-N7 -71°; N7-C8-N9-H26 -57°; N7-C8-N10-C11 -27°; C8-N10-C11-C12 -75°; hydrogen bond N7-H···N18 2.27 Å | 2.27 |
| 4 | C3-C4-O5-C6 -153°; C4-O5-C6-N7 -172°; N7-C8-N9-H26 57°; N7-C8-N10-C11 -166°; C8-N10-C11-C12 -77° | 4.19 |
| 5 | C3-C4-O5-C6 -168°; C4-O5-C6-N7 -169°; N7-C8-N9-H26 45°; N7-C8-N10-C11 -74°; C8-N10-C11-C12 165° | 4.63 |

### Cn1cc(O[C@@H]2N[C@](N)(NCC(F)(F)F)CO2)nn1

| conformer | shape | energy above the lowest (kcal/mol) |
| --- | --- | --- |
| 1 | C3-C4-O5-C6 -159°; C4-O5-C6-N7 -172°; N7-C8-N9-H26 65°; N7-C8-N10-C11 56°; C8-N10-C11-C12 167° | 0.00 |
| 2 | C3-C4-O5-C6 178°; C4-O5-C6-N7 -70°; N7-C8-N9-H26 -55°; N7-C8-N10-C11 -179°; C8-N10-C11-C12 87° | 0.49 |
| 3 | C3-C4-O5-C6 171°; C4-O5-C6-N7 -67°; N7-C8-N9-H26 174°; N7-C8-N10-C11 74°; C8-N10-C11-C12 -78° | 0.84 |
| 4 | C3-C4-O5-C6 -24°; C4-O5-C6-N7 -170°; N7-C8-N9-H26 69°; N7-C8-N10-C11 -179°; C8-N10-C11-C12 173° | 2.37 |
| 5 | C3-C4-O5-C6 -170°; C4-O5-C6-N7 -169°; N7-C8-N9-H26 59°; N7-C8-N10-C11 75°; C8-N10-C11-C12 -76° | 2.41 |

### Cn1cc(S(=O)(=O)[C@@H]2C[C@@H](N)Cc3nnnc(C(N)=O)c3N2)nn1

| conformer | shape | energy above the lowest (kcal/mol) |
| --- | --- | --- |
| 1 | C3-C4-S5-O6 131°; C4-S5-C8-C9 -168°; C9-C10-N11-H33 -61°; N16-C17-C18-N19 -2°; C17-C18-N19-H37 172°; hydrogen bond N22-H···O20 1.87 Å | 0.00 |
| 2 | C3-C4-S5-O6 139°; C4-S5-C8-C9 177°; C9-C10-N11-H33 -66°; N16-C17-C18-N19 -4°; C17-C18-N19-H37 1°; hydrogen bond N22-H···O20 1.90 Å | 1.62 |
| 3 | C3-C4-S5-O6 1°; C4-S5-C8-C9 -177°; C9-C10-N11-H33 -53°; N16-C17-C18-N19 -2°; C17-C18-N19-H37 -178°; hydrogen bond N22-H···O20 1.90 Å | 3.37 |
| 4 | C3-C4-S5-O6 -21°; C4-S5-C8-C9 175°; C9-C10-N11-H33 -175°; N16-C17-C18-N19 -4°; C17-C18-N19-H37 -177°; hydrogen bond N22-H···O20 1.79 Å | 4.14 |
| 5 | C3-C4-S5-O6 -2°; C4-S5-C8-C9 -178°; C9-C10-N11-H33 59°; N16-C17-C18-N19 -2°; C17-C18-N19-H37 -178°; hydrogen bond N22-H···O20 1.89 Å | 4.23 |